Distorted molecules: computed positions (Å) and forces (kJ/mol/Å, ±0.9); atoms in the order of the SMILES, hydrogens last

# N[C@H]1C(=O)NC(=O)[C@@H]1[C@H]1CO1

Energy above the relaxed shape: 158.4 kJ/mol

N1: at (-0.592, 0.452, 1.978); force (-240.4, 58.4, -86.3)
C2: at (-0.673, 0.464, 0.493); force (10.7, -451.9, 116.9)
C3: at (-1.188, 1.574, -0.249); force (-257.2, 575.5, -94.8)
O4: at (-2.122, 2.385, 0.065); force (268.0, -290.3, -79.0)
N5: at (-0.372, 1.778, -1.377); force (-102.8, 138.9, -208.5)
C6: at (0.710, 0.851, -1.470); force (-620.9, 170.0, 672.8)
O7: at (1.500, 0.876, -2.259); force (595.3, -47.9, -623.5)
C8: at (0.661, 0.117, -0.128); force (96.0, -164.9, -137.9)
C9: at (0.971, -1.426, -0.468); force (57.6, 420.9, 58.1)
C10: at (0.473, -2.414, 0.400); force (-80.0, -43.1, 315.0)
O11: at (-0.122, -2.201, -0.838); force (-78.4, -18.5, -160.4)
H12: at (-1.586, 0.675, 2.291); force (169.6, -32.0, -22.3)
H13: at (-0.050, 1.258, 2.235); force (24.5, 42.5, 33.0)
H14: at (-1.331, -0.437, 0.198); force (52.7, 118.2, 43.6)
H15: at (-0.555, 2.546, -2.188); force (35.8, -246.8, 277.3)
H16: at (1.489, 0.557, 0.444); force (-5.6, -34.3, 1.9)
H17: at (1.918, -1.475, -1.001); force (-26.6, -49.5, -14.8)
H18: at (1.082, -3.279, 0.486); force (0.6, -92.9, 23.2)
H19: at (-0.160, -2.102, 1.295); force (101.2, -52.2, -114.3)

Bond to hydrogen, length, relaxed length, force on H away from its neighbour:
N1–H12 1.066 1.013 -171.4
N1–H13 1.005 1.013 55.8
C2–H14 1.154 1.093 -133.5
N5–H15 1.132 1.008 -372.0
C8–H16 1.098 1.094 -17.0
C9–H17 1.088 1.083 -13.7
C10–H18 1.061 1.082 77.9
C10–H19 1.140 1.083 -160.2

# O=C(CCl)SCB(O)O

Energy above the relaxed shape: 251.9 kJ/mol

O1: at (-1.382, -0.602, -0.047); force (-88.6, -124.9, -218.1)
C2: at (-0.973, -0.008, 0.910); force (314.9, 93.1, -567.8)
C3: at (-1.588, -0.223, 2.062); force (-165.8, -219.7, 846.3)
Cl4: at (-0.741, 0.573, 3.547); force (-26.8, -74.1, -62.7)
S5: at (0.315, 1.071, 0.796); force (195.4, 205.7, -1.6)
C6: at (0.699, 1.149, -1.017); force (-488.8, -309.3, 23.6)
B7: at (1.075, -0.385, -1.492); force (212.6, 286.7, 695.2)
O8: at (1.830, -1.212, -0.672); force (-2.6, 45.2, 240.5)
O9: at (0.974, -0.723, -2.668); force (-283.7, 752.4, -400.1)
H10: at (-2.482, 0.294, 2.163); force (-180.9, 56.8, -33.5)
H11: at (-1.736, -1.322, 2.291); force (24.3, 137.8, -23.3)
H12: at (1.386, 1.888, -1.128); force (214.9, 188.1, -21.4)
H13: at (-0.308, 1.505, -1.504); force (187.3, -67.0, 67.1)
H14: at (1.971, -0.947, 0.301); force (-60.2, -38.4, -247.7)
H15: at (1.075, -1.508, -2.925); force (148.0, -932.2, -296.3)

Bond to hydrogen, length, relaxed length, force on H away from its neighbour:
C3–H10 1.038 1.088 180.9
C3–H11 1.132 1.084 -141.6
C6–H12 1.015 1.092 284.7
C6–H13 1.174 1.089 -208.8
O8–H14 1.018 0.960 -255.0
O9–H15 0.832 0.960 988.9

# N#CCOCOCOc1ccccc1

Energy above the relaxed shape: 601.0 kJ/mol

N1: at (-2.502, -0.314, 3.799); force (965.4, 316.3, -554.3)
C2: at (-1.358, 0.048, 3.145); force (-1499.1, -444.5, 848.8)
C3: at (-0.200, 0.189, 2.514); force (370.8, 214.1, -319.3)
O4: at (0.694, -0.820, 2.504); force (281.4, -185.7, 304.9)
C5: at (0.228, -2.068, 2.059); force (18.5, 63.3, 246.8)
O6: at (-0.026, -1.816, 0.820); force (-248.0, -93.9, -629.7)
C7: at (1.029, -1.718, -0.118); force (241.0, -121.9, 462.9)
O8: at (1.432, -0.484, -0.325); force (188.2, 476.4, 20.9)
C9: at (0.697, 0.417, -1.034); force (-562.5, -567.5, -11.7)
C10: at (-0.706, 0.000, -1.468); force (181.6, 256.2, -99.0)
C11: at (-1.467, 1.003, -2.357); force (65.9, -836.7, 373.9)
C12: at (-0.899, 2.081, -2.816); force (416.4, 5.2, 298.4)
C13: at (0.278, 2.482, -2.255); force (438.2, 110.5, 155.9)
C14: at (1.128, 1.582, -1.362); force (129.5, 721.1, -320.7)
H15: at (-0.369, 0.460, 1.487); force (-56.6, 46.4, -75.4)
H16: at (0.277, 1.050, 2.932); force (66.0, 62.8, 32.9)
H17: at (-0.716, -2.324, 2.577); force (49.6, -19.9, -14.0)
H18: at (0.995, -2.839, 2.125); force (26.6, 20.3, 81.8)
H19: at (0.769, -2.006, -1.055); force (-107.4, -256.5, -222.6)
H20: at (2.009, -2.123, 0.435); force (-207.3, -28.0, -157.1)
H21: at (-0.905, -1.073, -1.192); force (-91.4, 160.6, -56.4)
H22: at (-2.383, 0.576, -2.681); force (-84.2, 23.6, -33.6)
H23: at (-1.430, 2.715, -3.285); force (-334.3, 424.3, -370.8)
H24: at (0.751, 3.578, -2.456); force (-122.4, -279.7, 32.5)
H25: at (2.155, 1.988, -1.142); force (-125.8, -66.8, 4.9)

Bond to hydrogen, length, relaxed length, force on H away from its neighbour:
C3–H15 1.076 1.091 92.6
C3–H16 1.069 1.086 92.9
C5–H17 1.107 1.091 -44.3
C5–H18 1.090 1.090 9.3
C7–H19 1.014 1.090 306.0
C7–H20 1.196 1.089 -233.0
C10–H21 1.126 1.079 -150.8
C11–H22 1.061 1.081 73.4
C12–H23 0.951 1.080 652.6
C13–H24 1.211 1.080 -306.5
C14–H25 1.126 1.082 -137.9

# C/C(CN)=N\O

Energy above the relaxed shape: 15.1 kJ/mol

C1: at (-0.870, 1.448, 0.051); force (-2.9, 1.4, 1.0)
C2: at (-0.158, 0.141, -0.084); force (12.1, 7.8, 2.2)
C3: at (0.883, -0.223, 0.945); force (149.7, 154.6, 1.0)
N4: at (1.562, -1.493, 0.791); force (4.7, 9.3, -2.9)
N5: at (-0.372, -0.695, -1.024); force (-0.9, -0.5, -2.2)
O6: at (-1.365, -0.214, -1.902); force (1.4, 0.4, 3.3)
H7: at (-0.516, 1.990, 0.926); force (0.6, -0.9, -0.4)
H8: at (-0.712, 2.058, -0.837); force (0.3, -0.4, 0.1)
H9: at (-1.944, 1.288, 0.140); force (0.4, -0.3, -0.5)
H10: at (1.703, 0.656, 0.962); force (-170.7, -178.8, -3.0)
H11: at (0.403, -0.195, 1.926); force (8.0, 7.5, -0.3)
H12: at (0.876, -2.237, 0.770); force (-1.6, 1.7, 1.2)
H13: at (2.008, -1.523, -0.118); force (-0.9, -0.2, 1.5)
H14: at (-1.423, -0.923, -2.544); force (-0.1, -1.6, -1.2)

Bond to hydrogen, length, relaxed length, force on H away from its neighbour:
C1–H7 1.088 1.088 -0.6
C1–H8 1.089 1.089 -0.3
C1–H9 1.089 1.089 -0.4
C3–H10 1.202 1.093 -247.2
C3–H11 1.092 1.092 -3.6
N4–H12 1.012 1.012 -0.2
N4–H13 1.013 1.013 -1.7
O6–H14 0.958 0.958 2.0